**Conformers of CO[C@@H]1[C@H](C#N)C[C@@H]1F (computed, gas phase, atoms numbered as in the SMILES, hydrogens last, ±0.1 kcal/mol)**

conformer	shape	energy above the lowest (kcal/mol)
1	C1-O2-C3-C4 -178°	0.00
2	C1-O2-C3-C4 175°	1.64
3	C1-O2-C3-C4 54°	3.23
4	C1-O2-C3-C4 75°	3.56